Calculated geometry (isolated molecules, Å, at the energy minimum)

**C=C[C@H](N/C=C\NC(C)=O)OC, C8H14N2O2**

Rotational constants (GHz): 1.515, 0.536, 0.456

26
C8H14N2O2
H 1.3247 2.5170 3.6278
H -0.4037 2.2773 3.9610
H -1.3870 0.3427 -1.5533
H -1.6189 1.9969 2.1920
O 0.9316 -0.7416 -2.3802
C 0.3282 1.5049 2.0555
C 2.0789 -0.0053 -1.9970
H 1.8460 0.7388 -1.2332
O 1.2823 1.1389 1.3797
C 0.3771 -1.4732 -1.3003
H -2.5531 -3.2980 -1.8052
H 2.4451 0.4921 -2.8899
H -2.0669 2.1117 -0.1428
N -0.9294 1.6265 1.5628
H 1.1641 -2.1005 -0.8628
C 0.4860 1.8347 3.5187
C -0.9711 0.3801 -0.5565
H 0.6054 -0.3548 0.4294
C -1.3524 1.3962 0.2314
H -2.1025 -2.2333 -0.3557
H -0.4291 -2.7576 -2.8727
H 0.7293 0.9194 4.0546
H 2.8557 -0.6743 -1.6130
C -1.8440 -2.6414 -1.3225
C -0.6844 -2.3478 -1.9040
N -0.1118 -0.6495 -0.2237

**CO[C@H]1CN(O)CCO1, C5H11NO3**

Rotational constants (GHz): 3.049, 1.210, 1.011

20
C5H11NO3
O 0.5485 -1.1080 0.6727
H -2.2317 0.5129 1.6309
H 0.9011 1.9387 -0.6623
C 0.6327 1.2514 0.1359
H -1.0741 -1.7179 1.7012
H -0.6129 0.6265 2.3613
C 0.9023 -1.6372 -2.0871
N -0.7975 1.3552 0.3877
H 2.0794 -0.2852 -0.2916
H 1.2005 1.5053 1.0388
H 0.5659 -2.4782 -1.4807
C -1.1648 0.4167 1.4366
O -1.0006 2.6726 0.9309
H -1.4196 -1.1926 0.0381
H 0.4785 -1.7113 -3.0835
H 1.9937 -1.6629 -2.1534
H -1.6144 3.0624 0.3043
C 0.9917 -0.1668 -0.2745
C -0.8433 -0.9773 0.9401
O 0.4646 -0.4042 -1.5457

**Fc1ccc(C2=NOCC2)cc1, C9H8FNO**

Rotational constants (GHz): 3.363, 0.457, 0.405

20
C9H8FNO
C 0.1290 -2.5286 -0.8190
N -0.5231 2.1434 0.1462
C 1.3456 1.2242 1.1918
C 0.5037 -1.3366 -0.2072
H -2.8073 -1.5269 -2.1869
H -2.1209 0.6087 -1.0910
H 2.2445 1.1846 0.5738
H 0.5988 2.5544 2.7333
C -1.8848 -1.4519 -1.6312
H 1.4273 0.4672 1.9683
C -0.2984 -0.1996 -0.3026
C 1.0601 2.6089 1.7461
C -1.4985 -0.2711 -1.0208
F -1.4344 -3.7053 -2.1103
O 0.1030 3.1828 0.8324
H 1.9198 3.2710 1.7761
H 0.7412 -3.4155 -0.7569
H 1.4335 -1.2981 0.3427
C -1.0600 -2.5609 -1.5190
C 0.1205 1.0491 0.3343

**CC(C)CS, C4H10S**

Rotational constants (GHz): 7.449, 2.132, 1.782

15
C4H10S
C 0.8719 -0.6273 -1.2878
H 1.9549 -0.7214 -1.2147
C 0.2521 -0.3842 0.0844
H -1.8584 0.9990 1.8579
H -1.5338 0.5729 -0.6731
H 0.4821 -1.5362 -1.7458
H 0.6548 0.2070 -1.9575
C 0.8381 0.8678 0.7204
H 0.6025 1.7473 0.1164
H -1.6424 -1.1773 -0.5706
H 0.4698 -1.2392 0.7292
C -1.2629 -0.2899 -0.0633
H 0.4499 1.0277 1.7252
H 1.9228 0.7921 0.7912
S -2.2015 -0.2383 1.4882

**N#Cc1ccc(CCO)cc1, C9H9NO**

Rotational constants (GHz): 3.056, 0.554, 0.522

20
C9H9NO
H 1.1496 -1.9971 -1.4049
O 2.8840 0.5683 -0.0925
C -1.1134 0.3920 1.6911
H 2.0141 0.2552 -1.9492
H -1.2319 0.6307 2.7379
H 1.8491 -1.8879 0.2122
C 2.4316 -0.3066 -1.1081
H -2.7182 0.7729 -1.2752
H -0.7259 -0.4617 -2.0561
N -4.1914 2.0674 1.5963
C 1.4003 -1.3094 -0.5952
H 0.7636 -0.6051 1.9513
C 0.1603 -0.6176 -0.1062
C -0.8317 -0.2205 -1.0065
C 0.0043 -0.3006 1.2439
C -2.0950 0.7799 0.7794
C -1.9527 0.4712 -0.5754
C -3.2544 1.4923 1.2323
H 2.1433 1.1120 0.1860
H 3.3143 -0.8355 -1.4611

**CO/C(CO)=N/CC=O, C5H9NO3**

Rotational constants (GHz): 2.404, 1.214, 0.965

18
C5H9NO3
H 3.2520 1.7561 0.4881
H -1.1659 1.8002 -1.1881
H 2.6425 0.1393 0.9511
H -1.3163 -1.0440 -1.3222
C 0.2777 0.6685 -0.1090
C 2.5879 0.9419 0.2203
C -0.5233 -1.4760 -0.7006
H -1.7288 -3.0650 0.2528
H -0.8853 2.3370 0.4642
N 0.5181 -0.5547 -0.3272
H -0.0739 -2.2886 -1.2740
O -1.3063 -1.6171 1.5755
C -1.0174 1.4550 -0.1643
C -1.2336 -2.1040 0.4731
H 2.8410 0.5416 -0.7590
O 1.2800 1.5116 0.2036
O -2.1628 0.7206 0.1897
H -1.9855 0.2775 1.0261